Calculated conformers (isolated molecules, atoms numbered as in the SMILES, hydrogens last, ±0.004 eV)

CO/C=C\[C@@H](O)C(F)F

conformer: shape | ΔE (eV)
1: C1-O2-C3-C4 -153°; C3-C4-C5-O6 -34°; C4-C5-O6-H16 40°; C4-C5-C7-F8 -58° | 0.000
2: C1-O2-C3-C4 177°; C3-C4-C5-O6 111°; C4-C5-O6-H16 51°; C4-C5-C7-F8 -59° | 0.029
3: C1-O2-C3-C4 -153°; C3-C4-C5-O6 11°; C4-C5-O6-H16 -13°; C4-C5-C7-F8 -53° | 0.037
4: C1-O2-C3-C4 -157°; C3-C4-C5-O6 28°; C4-C5-O6-H16 -35°; C4-C5-C7-F8 56° | 0.041
5: C1-O2-C3-C4 165°; C3-C4-C5-O6 122°; C4-C5-O6-H16 -54°; C4-C5-C7-F8 58° | 0.064

17
CO/C=C\[C@@H](O)C(F)F conformer 1, 0.000 eV
C 2.181 -1.393 -0.576
O 0.871 -1.182 -0.069
C -0.025 -0.776 -1.013
C -1.101 -0.051 -0.713
C -1.431 0.477 0.655
O -1.033 -0.350 1.725
C -0.841 1.863 0.865
F 0.507 1.838 0.707
F -1.340 2.725 -0.061
H 2.763 -1.831 0.228
H 2.155 -2.080 -1.424
H 2.628 -0.448 -0.883
H 0.174 -1.121 -2.021
H -1.773 0.190 -1.523
H -2.512 0.594 0.740
H -0.166 -0.707 1.505
H -1.057 2.251 1.859

17
CO/C=C\[C@@H](O)C(F)F conformer 2, 0.029 eV
C 1.420 -1.754 2.058
O 0.916 -0.712 1.238
C 0.458 -1.126 0.034
C -0.102 -0.293 -0.844
C -0.271 1.169 -0.593
O 0.550 1.980 -1.421
C -1.709 1.609 -0.792
F -2.102 1.318 -2.066
F -2.536 0.941 0.047
H 1.777 -1.286 2.969
H 2.247 -2.268 1.567
H 0.636 -2.471 2.301
H 0.575 -2.183 -0.179
H -0.447 -0.703 -1.782
H 0.008 1.403 0.432
H 0.419 1.698 -2.330
H -1.840 2.679 -0.641

17
CO/C=C\[C@@H](O)C(F)F conformer 3, 0.037 eV
C 1.331 -1.293 -2.191
O 0.260 -1.055 -1.286
C -0.122 0.257 -1.221
C -0.682 0.799 -0.143
C -0.937 0.139 1.179
O -0.329 -1.117 1.368
C -0.446 1.022 2.314
F 0.845 1.380 2.131
F -1.181 2.168 2.348
H 1.482 -2.366 -2.222
H 1.071 -0.931 -3.186
H 2.240 -0.801 -1.847
H 0.028 0.824 -2.132
H -1.002 1.828 -0.227
H -2.021 0.051 1.324
H -0.009 -1.427 0.514
H -0.529 0.521 3.277

17
CO/C=C\[C@@H](O)C(F)F conformer 4, 0.041 eV
C 1.221 -0.285 -2.656
O 0.210 -0.108 -1.673
C 0.491 0.867 -0.758
C -0.058 0.899 0.454
C -0.996 -0.129 1.022
O -0.831 -1.424 0.492
C -0.765 -0.274 2.513
F -0.897 0.939 3.117
F -1.702 -1.087 3.048
H 0.828 -0.981 -3.389
H 1.448 0.665 -3.141
H 2.126 -0.693 -2.207
H 1.163 1.644 -1.104
H 0.161 1.761 1.067
H -2.033 0.212 0.903
H -0.584 -1.328 -0.434
H 0.219 -0.678 2.746

CO/C=C/[C@@H](O)C1CC1

1: C1-O2-C3-C4 0°; C3-C4-C5-O6 115°; C4-C5-O6-H16 -44°; C4-C5-C7-C8 -153° | 0.000
2: C1-O2-C3-C4 -1°; C3-C4-C5-O6 -131°; C4-C5-O6-H16 57°; C4-C5-C7-C8 157° | 0.048
3: C1-O2-C3-C4 1°; C3-C4-C5-O6 0°; C4-C5-O6-H16 83°; C4-C5-C7-C8 26° | 0.067
4: C1-O2-C3-C4 0°; C3-C4-C5-O6 -13°; C4-C5-O6-H16 -59°; C4-C5-C7-C8 84° | 0.069
5: C1-O2-C3-C4 -2°; C3-C4-C5-O6 -123°; C4-C5-O6-H16 -159°; C4-C5-C7-C8 -80° | 0.100

CO/C=C\[C@@H](O)C1CC1

1: C1-O2-C3-C4 -160°; C3-C4-C5-O6 141°; C4-C5-O6-H16 169°; C4-C5-C7-C8 157° | 0.000
2: C1-O2-C3-C4 -164°; C3-C4-C5-O6 144°; C4-C5-O6-H16 169°; C4-C5-C7-C8 158° | 0.001
3: C1-O2-C3-C4 157°; C3-C4-C5-O6 -35°; C4-C5-O6-H16 50°; C4-C5-C7-C8 31° | 0.017
4: C1-O2-C3-C4 172°; C3-C4-C5-O6 114°; C4-C5-O6-H16 -48°; C4-C5-C7-C8 -80° | 0.019
5: C1-O2-C3-C4 -162°; C3-C4-C5-O6 141°; C4-C5-O6-H16 81°; C4-C5-C7-C8 35° | 0.038

CO/C=C/[C@@H](O)[C@@H]1CO1

1: C1-O2-C3-C4 1°; C3-C4-C5-O6 123°; C4-C5-O6-H16 163°; C4-C5-C7-C8 -87°; hydrogen bond O6-H···O9 2.18 Å | 0.000
2: C1-O2-C3-C4 -1°; C3-C4-C5-O6 -116°; C4-C5-O6-H16 173°; C4-C5-C7-C8 -91°; hydrogen bond O6-H···O9 2.23 Å | 0.065
3: C1-O2-C3-C4 0°; C3-C4-C5-O6 116°; C4-C5-O6-H16 -47°; C4-C5-C7-C8 38° | 0.074
4: C1-O2-C3-C4 0°; C3-C4-C5-O6 120°; C4-C5-O6-H16 -43°; C4-C5-C7-C8 147° | 0.081
5: C1-O2-C3-C4 167°; C3-C4-C5-O6 119°; C4-C5-O6-H16 162°; C4-C5-C7-C8 -86°; hydrogen bond O6-H···O9 2.16 Å | 0.102

19
CO/C=C/[C@@H](O)[C@@H]1CO1 conformer 1, 0.000 eV
C 1.234 -2.897 -0.467
O -0.135 -2.794 -0.810
C -0.736 -1.635 -0.472
C -0.190 -0.575 0.131
C -0.992 0.655 0.396
O -0.959 0.943 1.781
C -0.441 1.824 -0.392
C 0.638 2.653 0.132
O -0.726 3.113 0.159
H 1.566 -3.865 -0.826
H 1.813 -2.106 -0.947
H 1.367 -2.835 0.614
H -1.779 -1.646 -0.760
H 0.844 -0.554 0.443
H -2.025 0.491 0.068
H -1.236 1.862 1.869
H -0.571 1.757 -1.467
H 1.277 3.191 -0.555
H 1.051 2.421 1.104

19
CO/C=C/[C@@H](O)[C@@H]1CO1 conformer 2, 0.065 eV
C 1.247 1.796 2.424
O 1.363 0.421 2.106
C 0.608 -0.009 1.072
C -0.245 0.707 0.336
C -1.037 0.127 -0.792
O -0.621 0.755 -1.995
C -0.924 -1.375 -0.914
C 0.098 -1.995 -1.749
O -1.258 -1.876 -2.212
H 1.908 1.970 3.266
H 1.550 2.415 1.579
H 0.221 2.044 2.702
H 0.779 -1.062 0.898
H -0.393 1.762 0.514
H -2.098 0.351 -0.624
H -1.065 0.284 -2.709
H -1.350 -1.947 -0.097
H 0.804 -1.357 -2.262
H 0.412 -3.009 -1.542

19
CO/C=C/[C@@H](O)[C@@H]1CO1 conformer 3, 0.074 eV
C 1.175 -2.491 1.125
O 1.808 -1.918 -0.007
C 1.125 -0.928 -0.615
C -0.064 -0.422 -0.272
C -0.682 0.675 -1.074
O -1.902 0.256 -1.687
C -1.047 1.881 -0.250
C -0.202 2.351 0.841
O -1.424 1.655 1.107
H 1.850 -3.251 1.500
H 1.000 -1.736 1.893
H 0.223 -2.944 0.845
H 1.677 -0.550 -1.466
H -0.629 -0.777 0.577
H 0.024 1.004 -1.848
H -1.741 -0.600 -2.089
H -1.676 2.596 -0.769
H 0.695 1.797 1.085
H -0.208 3.401 1.104

19
CO/C=C/[C@@H](O)[C@@H]1CO1 conformer 4, 0.081 eV
C -2.189 1.537 -1.880
O -2.315 1.567 -0.470
C -1.467 0.771 0.210
C -0.527 -0.042 -0.284
C 0.335 -0.851 0.628
O 0.185 -2.250 0.392
C 1.797 -0.565 0.419
C 2.736 -0.631 1.532
O 2.274 0.630 1.028
H -2.931 2.227 -2.267
H -1.191 1.857 -2.185
H -2.380 0.534 -2.264
H -1.625 0.864 1.276
H -0.349 -0.142 -1.346
H 0.093 -0.607 1.669
H -0.752 -2.420 0.273
H 2.163 -0.743 -0.586
H 3.779 -0.843 1.340
H 2.365 -0.891 2.515

CO/C=C\[C@@H](O)[C@@H]1CO1

1: C1-O2-C3-C4 -165°; C3-C4-C5-O6 145°; C4-C5-O6-H16 165°; C4-C5-C7-C8 -87°; hydrogen bond O6-H···O9 2.21 Å | 0.000
2: C1-O2-C3-C4 -162°; C3-C4-C5-O6 140°; C4-C5-O6-H16 165°; C4-C5-C7-C8 -87°; hydrogen bond O6-H···O9 2.21 Å | 0.001
3: C1-O2-C3-C4 -161°; C3-C4-C5-O6 32°; C4-C5-O6-H16 -37°; C4-C5-C7-C8 139° | 0.078
4: C1-O2-C3-C4 -162°; C3-C4-C5-O6 126°; C4-C5-O6-H16 67°; C4-C5-C7-C8 21° | 0.081
5: C1-O2-C3-C4 164°; C3-C4-C5-O6 118°; C4-C5-O6-H16 -47°; C4-C5-C7-C8 147° | 0.106

19
CO/C=C\[C@@H](O)[C@@H]1CO1 conformer 1, 0.000 eV
C 0.600 -0.536 3.309
O 0.456 -0.145 1.953
C -0.222 -1.045 1.192
C -0.208 -0.999 -0.139
C 0.555 0.010 -0.931
O 1.030 -0.615 -2.108
C -0.330 1.188 -1.279
C -1.159 1.183 -2.478
O 0.077 1.921 -2.439
H 1.098 0.282 3.818
H -0.376 -0.708 3.766
H 1.205 -1.439 3.392
H -0.795 -1.788 1.737
H -0.803 -1.713 -0.689
H 1.390 0.387 -0.332
H 1.299 0.098 -2.697
H -0.627 1.804 -0.438
H -2.047 1.801 -2.514
H -1.142 0.314 -3.121

19
CO/C=C\[C@@H](O)[C@@H]1CO1 conformer 2, 0.001 eV
C -2.767 -1.833 -0.883
O -1.703 -1.089 -0.310
C -0.957 -0.413 -1.223
C 0.265 0.040 -0.947
C 0.960 -0.167 0.357
O 2.323 -0.444 0.096
C 0.830 1.065 1.228
C 1.787 2.160 1.135
O 1.855 1.211 2.215
H -3.337 -2.250 -0.060
H -3.411 -1.186 -1.481
H -2.383 -2.640 -1.507
H -1.432 -0.240 -2.183
H 0.786 0.612 -1.701
H 0.493 -1.003 0.888
H 2.781 -0.336 0.937
H -0.173 1.272 1.584
H 1.487 3.156 1.433
H 2.598 2.086 0.423

19
CO/C=C\[C@@H](O)[C@@H]1CO1 conformer 3, 0.078 eV
C 0.986 -3.077 1.212
O 0.962 -1.705 0.847
C -0.142 -1.030 1.293
C -0.528 0.129 0.764
C 0.132 0.833 -0.390
O 0.720 -0.040 -1.337
C -0.884 1.649 -1.143
C -0.559 2.982 -1.631
O -1.356 2.804 -0.452
H 1.936 -3.474 0.874
H 0.169 -3.619 0.734
H 0.911 -3.184 2.295
H -0.660 -1.489 2.127
H -1.365 0.631 1.229
H 0.882 1.530 0.007
H 1.102 -0.776 -0.849
H -1.650 1.072 -1.650
H -1.091 3.388 -2.480
H 0.434 3.376 -1.451

19
CO/C=C\[C@@H](O)[C@@H]1CO1 conformer 4, 0.081 eV
C -1.339 -0.613 -2.897
O -0.839 -0.111 -1.669
C -0.170 -1.035 -0.931
C 0.058 -0.877 0.372
C -0.460 0.273 1.177
O -1.187 -0.185 2.316
C 0.622 1.211 1.648
C 1.936 1.296 1.021
O 1.758 0.572 2.246
H -1.749 0.232 -3.438
H -2.122 -1.352 -2.725
H -0.537 -1.065 -3.485
H 0.195 -1.897 -1.479
H 0.652 -1.626 0.877
H -1.175 0.838 0.581
H -0.556 -0.612 2.902
H 0.258 2.064 2.209
H 2.507 2.210 1.116
H 2.147 0.678 0.158

CO/C=C\[C@@H](O)CCl

1: C1-O2-C3-C4 -164°; C3-C4-C5-O6 159°; C4-C5-O6-H15 176°; C4-C5-C7-Cl8 -179° | 0.000
2: C1-O2-C3-C4 -162°; C3-C4-C5-O6 135°; C4-C5-O6-H15 70°; C4-C5-C7-Cl8 -64° | 0.055
3: C1-O2-C3-C4 -162°; C3-C4-C5-O6 37°; C4-C5-O6-H15 -42°; C4-C5-C7-Cl8 66° | 0.059
4: C1-O2-C3-C4 -146°; C3-C4-C5-O6 -31°; C4-C5-O6-H15 41°; C4-C5-C7-Cl8 -63° | 0.071
5: C1-O2-C3-C4 161°; C3-C4-C5-O6 123°; C4-C5-O6-H15 -49°; C4-C5-C7-Cl8 67° | 0.080

17
CO/C=C\[C@@H](O)CCl conformer 1, 0.000 eV
C 2.645 -1.170 -0.121
O 1.425 -0.453 -0.015
C 0.342 -1.238 0.228
C -0.896 -0.782 0.048
C -1.194 0.593 -0.457
O -2.507 0.575 -0.982
C -1.067 1.590 0.682
Cl -1.439 3.245 0.103
H 3.432 -0.433 -0.238
H 2.632 -1.831 -0.988
H 2.828 -1.756 0.781
H 0.550 -2.236 0.596
H -1.735 -1.416 0.295
H -0.470 0.868 -1.230
H -2.723 1.476 -1.242
H -1.775 1.365 1.474
H -0.051 1.603 1.066

17
CO/C=C\[C@@H](O)CCl conformer 2, 0.055 eV
C -2.429 -1.665 -0.543
O -1.346 -0.908 -0.028
C -0.848 0.006 -0.904
C 0.361 0.541 -0.749
C 1.300 0.148 0.351
O 2.622 -0.035 -0.120
C 1.274 1.120 1.519
Cl 1.865 2.734 1.010
H -2.776 -2.302 0.264
H -3.242 -1.010 -0.863
H -2.107 -2.282 -1.382
H -1.510 0.292 -1.714
H 0.675 1.305 -1.446
H 0.987 -0.818 0.748
H 2.968 0.834 -0.347
H 0.265 1.254 1.896
H 1.939 0.785 2.309

17
CO/C=C\[C@@H](O)CCl conformer 3, 0.059 eV
C -2.764 0.868 -0.649
O -1.446 0.833 -0.122
C -0.494 0.458 -1.030
C 0.712 0.036 -0.657
C 1.157 -0.131 0.770
O 0.133 -0.616 1.622
C 2.268 -1.157 0.896
Cl 3.753 -0.594 0.086
H -3.399 1.292 0.122
H -2.802 1.499 -1.538
H -3.108 -0.136 -0.898
H -0.781 0.555 -2.070
H 1.427 -0.172 -1.440
H 1.538 0.827 1.145
H -0.676 -0.153 1.382
H 1.976 -2.098 0.438
H 2.505 -1.312 1.943

17
CO/C=C\[C@@H](O)CCl conformer 4, 0.071 eV
C -1.838 0.662 1.751
O -1.249 0.744 0.461
C -1.222 -0.451 -0.197
C -0.238 -0.794 -1.026
C 1.007 0.006 -1.296
O 0.835 1.400 -1.202
C 2.179 -0.461 -0.437
Cl 1.877 -0.220 1.306
H -1.891 1.674 2.137
H -2.844 0.243 1.684
H -1.226 0.045 2.409
H -2.082 -1.091 -0.029
H -0.338 -1.744 -1.533
H 1.318 -0.185 -2.327
H 0.276 1.570 -0.437
H 3.062 0.122 -0.681
H 2.375 -1.520 -0.582